Computed positions (Å) and forces (eV/Å, ±0.009), distorted molecules. Atoms in the order of the SMILES, hydrogens last

COCOCC1CC1

Energy above the relaxed shape: 0.734 eV

atom,x (Å),y (Å),z (Å),Fx (eV/Å),Fy (eV/Å),Fz (eV/Å)
C1,-0.672,1.435,2.381,0.586,-0.552,1.398
O2,-1.303,0.183,2.119,0.797,-0.601,0.370
C3,-0.351,-0.869,2.002,1.053,2.278,-1.479
O4,0.475,-0.696,0.820,0.219,0.267,1.832
C5,-0.216,-0.862,-0.366,-1.250,1.749,-1.067
C6,0.712,-0.667,-1.547,1.284,-0.803,0.943
C7,1.066,0.753,-1.994,-0.636,-4.442,-1.936
C8,0.199,-0.288,-2.881,0.632,1.602,1.906
H9,-1.445,2.157,2.535,-0.605,0.327,-0.061
H10,-0.077,1.732,1.525,0.406,0.050,0.166
H11,-0.083,1.416,3.380,-0.559,-0.152,-1.757
H12,0.424,-0.805,2.767,-0.456,-0.272,0.389
H13,-0.903,-1.776,1.943,-0.392,-0.761,0.109
H14,-1.081,-0.085,-0.426,1.101,-1.395,-0.018
H15,-0.573,-1.871,-0.335,-0.840,-0.660,-0.530
H16,1.534,-1.436,-1.508,-0.761,1.017,-0.231
H17,0.566,1.489,-1.496,-1.110,1.973,0.870
H18,2.015,0.887,-2.429,0.951,0.475,0.053
H19,-0.823,-0.040,-2.961,-0.940,0.079,-0.129
H20,0.645,-0.734,-3.723,0.523,-0.178,-0.826

C=CCCC(=O)OC(=O)C[S@](C)=O

Energy above the relaxed shape: 0.457 eV

atom,x (Å),y (Å),z (Å),Fx (eV/Å),Fy (eV/Å),Fz (eV/Å)
C1,-3.623,1.094,1.512,-0.020,-0.005,0.002
C2,-2.563,1.618,2.125,0.029,-0.001,-0.008
C3,-1.157,1.637,1.606,-0.002,-0.030,0.047
C4,-0.989,0.988,0.248,0.018,-0.008,-0.063
C5,0.426,1.051,-0.229,0.082,0.145,0.269
O6,1.348,1.603,0.295,-0.069,-0.048,-0.066
O7,0.537,0.427,-1.463,0.601,-0.346,-0.743
C8,1.736,-0.041,-1.938,0.381,-0.227,-5.517
O9,1.908,-0.136,-3.238,-0.925,0.437,6.618
C10,2.708,-0.593,-0.934,-0.038,0.061,-0.482
S11,2.022,-2.008,-0.005,-0.059,-0.039,-0.026
C12,1.418,-2.941,-1.415,-0.011,-0.018,-0.006
O13,0.827,-1.529,0.729,0.005,0.012,-0.002
H14,-3.554,0.613,0.546,-0.001,0.001,-0.004
H15,-4.600,1.130,1.970,0.006,0.000,-0.002
H16,-2.703,2.081,3.095,0.002,0.003,-0.001
H17,-0.503,1.133,2.323,-0.015,0.012,-0.014
H18,-0.804,2.669,1.567,0.012,0.019,-0.005
H19,-1.611,1.468,-0.511,-0.004,0.001,-0.004
H20,-1.263,-0.066,0.267,-0.007,-0.008,0.001
H21,3.588,-0.949,-1.464,0.010,-0.008,0.001
H22,2.979,0.136,-0.177,-0.022,0.041,-0.009
H23,2.243,-3.151,-2.093,-0.007,0.009,0.000
H24,0.633,-2.377,-1.917,0.027,-0.004,0.007
H25,1.013,-3.867,-1.013,0.008,0.005,0.008

CC(C)(C)c1cc(CC#N)no1

Energy above the relaxed shape: 6.055 eV

atom,x (Å),y (Å),z (Å),Fx (eV/Å),Fy (eV/Å),Fz (eV/Å)
C1,0.104,-2.166,-0.691,5.593,3.540,-0.046
C2,0.454,-1.323,0.618,-0.555,1.056,-1.214
C3,-0.570,-1.874,1.822,-1.821,11.444,-7.990
C4,1.999,-1.314,0.969,-6.381,-7.546,5.594
C5,0.227,0.136,0.253,-0.243,-3.421,3.439
C6,-0.224,0.780,-0.734,-2.439,-0.571,-10.795
C7,-0.354,2.075,-0.305,-2.298,6.223,-5.005
C8,-0.715,3.356,-1.169,-3.144,-3.322,0.622
C9,-1.938,3.006,-1.981,-3.239,0.617,-1.603
N10,-2.985,2.951,-2.566,3.765,-0.125,1.972
N11,-0.187,2.331,0.921,1.631,-2.623,0.364
O12,0.263,1.017,1.181,1.855,0.012,8.939
H13,0.436,-3.061,-0.366,0.508,-3.615,0.524
H14,-0.853,-2.149,-1.016,-2.901,0.211,-0.763
H15,0.885,-1.900,-1.567,-1.950,-0.310,1.769
H16,-0.362,-1.259,2.568,0.113,2.756,3.514
H17,-0.320,-2.686,2.021,3.915,-13.074,2.971
H18,-1.572,-1.841,1.424,-0.222,0.263,0.183
H19,2.202,-0.799,1.863,0.085,0.655,1.050
H20,2.640,-1.138,0.294,4.330,1.442,-5.494
H21,2.097,-2.622,1.273,0.411,3.743,-0.722
H22,-0.465,0.304,-1.853,0.674,1.746,3.240
H23,-0.017,3.652,-1.862,2.088,0.525,-1.239
H24,-1.047,4.181,-0.574,0.224,0.372,0.687

C[Si](C)(C)CBC(N)=O

Energy above the relaxed shape: 6.183 eV

atom,x (Å),y (Å),z (Å),Fx (eV/Å),Fy (eV/Å),Fz (eV/Å)
C1,1.015,-2.127,-1.600,-3.636,-7.042,1.306
Si2,0.657,-0.860,-0.524,-2.298,3.106,6.881
C3,2.181,-0.005,0.179,2.155,-1.963,-4.727
C4,-0.188,-1.473,1.365,0.727,-12.068,-16.681
C5,-0.681,0.349,-1.198,-1.269,1.127,2.297
B6,-0.722,1.792,-0.439,1.200,-4.834,-1.412
C7,-1.223,1.967,0.942,-6.751,1.032,3.503
N8,-2.729,2.335,1.084,2.990,-0.818,-5.258
O9,-0.710,1.783,2.014,1.642,-0.317,-0.158
H10,1.494,-1.860,-2.402,2.982,1.496,-4.517
H11,1.578,-2.965,-1.078,-0.411,1.112,-0.555
H12,0.050,-2.720,-2.023,1.915,1.514,1.073
H13,2.688,0.483,-0.800,-0.560,-0.798,2.423
H14,1.932,0.702,0.851,-0.958,2.645,2.061
H15,2.901,-0.693,0.695,-0.591,0.408,-0.817
H16,-0.477,-0.837,1.827,-5.827,13.778,10.219
H17,0.472,-2.122,1.659,3.437,-3.410,2.363
H18,-1.165,-2.127,0.896,2.419,1.586,1.589
H19,-1.645,-0.203,-1.121,0.663,0.194,-0.122
H20,-0.380,0.441,-2.187,0.284,0.391,-2.201
H21,0.141,2.441,-0.566,2.180,2.477,-1.366
H22,-3.079,2.798,0.155,0.315,-0.731,3.074
H23,-2.894,2.664,1.991,-0.611,1.115,1.025

C=CCN(C)C(=O)C[C@H]1CO1

Energy above the relaxed shape: 11.296 eV

atom,x (Å),y (Å),z (Å),Fx (eV/Å),Fy (eV/Å),Fz (eV/Å)
C1,-0.535,2.286,1.531,-3.389,-0.594,1.957
C2,-1.629,1.370,1.341,17.890,6.126,-11.859
C3,-1.341,0.359,0.312,-1.806,-0.464,-4.532
N4,-0.430,0.731,-0.936,0.566,0.333,3.257
C5,-0.552,1.833,-1.962,-20.903,-7.952,10.066
C6,0.765,0.270,-0.930,7.342,-2.775,-1.964
O7,1.679,0.514,-1.868,-3.477,-0.445,3.120
C8,1.243,-0.810,0.166,3.441,3.338,-0.629
C9,1.066,-2.180,-0.258,2.232,0.553,1.869
C10,0.794,-3.269,0.788,11.460,-5.752,0.727
O11,-0.027,-2.802,0.135,-18.769,6.564,-9.009
H12,0.225,2.564,0.825,0.078,-0.641,-0.482
H13,-0.452,2.897,2.479,-0.548,-0.607,-1.206
H14,-2.172,1.181,1.951,-11.846,-3.741,13.017
H15,-2.237,0.424,-0.311,-0.833,-1.122,0.255
H16,-1.181,-0.756,0.592,-0.119,2.207,-0.429
H17,0.155,1.933,-2.376,16.817,3.296,-9.815
H18,-1.394,1.203,-2.442,1.455,1.489,-1.455
H19,-1.235,2.405,-1.462,-0.456,3.433,0.854
H20,0.750,-0.562,1.079,-0.002,-0.183,0.933
H21,2.506,-0.635,0.309,-3.737,-0.141,-0.459
H22,1.495,-2.404,-1.150,0.829,-1.166,-2.520
H23,1.104,-2.988,1.609,1.971,2.693,8.887
H24,1.123,-4.140,0.448,1.806,-4.448,-0.583

CC(=O)O/C=C\[C@H]1C[C@@H]1C(C)=O

Energy above the relaxed shape: 8.543 eV

atom,x (Å),y (Å),z (Å),Fx (eV/Å),Fy (eV/Å),Fz (eV/Å)
C1,1.256,-1.837,2.328,-8.997,5.853,7.788
C2,-0.083,-1.169,1.674,-0.596,2.474,-0.594
O3,-0.519,0.074,1.727,2.357,-7.197,-0.257
O4,-0.689,-2.258,0.927,3.583,1.285,3.455
C5,-1.748,-1.980,0.179,-3.887,-7.133,10.238
C6,-1.664,-1.212,-0.708,1.433,9.820,-14.091
C7,-0.337,-0.477,-1.370,-4.026,-3.108,4.451
C8,-0.276,0.410,-2.498,-4.211,-1.302,-1.506
C9,-0.386,0.963,-1.140,8.582,-0.836,-1.191
C10,0.956,1.622,-0.716,1.840,-3.640,-1.012
C11,0.741,2.848,0.385,15.796,3.372,-14.265
O12,1.999,1.001,-1.196,-3.310,3.806,2.718
H13,1.981,-1.943,1.785,7.327,-1.417,-6.507
H14,1.005,-2.668,2.959,-0.268,-0.549,-0.227
H15,1.558,-0.975,3.095,-0.447,-1.795,-1.477
H16,-2.700,-2.345,0.704,1.220,0.323,-1.422
H17,-2.502,-0.974,-1.369,-0.217,-0.107,0.624
H18,0.466,-1.059,-1.050,1.735,-0.095,0.254
H19,0.605,0.244,-2.989,2.057,0.630,-1.317
H20,-1.232,0.312,-3.054,0.885,0.699,-0.083
H21,-1.048,1.586,-0.897,-6.364,3.624,1.912
H22,0.343,3.517,-0.247,-1.940,2.793,-1.482
H23,0.301,2.473,1.003,-8.468,-6.759,13.004
H24,2.022,3.168,0.418,-4.082,-0.744,0.987